# Computed bond strengths (gas phase, 298.15 K, some bonds left out, from a machine-learned potential, ±0.02 eV)

## CSc1cncnn1

{"bond": "C-H", "radicals_formed": "CSc1cn[c]nn1 + [H] (hydrogen atom)", "bond_dissociation_enthalpy_ev": 4.810}
{"bond": "C-H", "radicals_formed": "CSc1[c]ncnn1 + [H] (hydrogen atom)", "bond_dissociation_enthalpy_ev": 4.541}
{"bond": "C-H", "radicals_formed": "[CH2]Sc1cncnn1 + [H] (hydrogen atom)", "bond_dissociation_enthalpy_ev": 4.141}
{"bond": "C-S", "radicals_formed": "C[S] + [c]1cncnn1", "bond_dissociation_enthalpy_ev": 3.727}
{"bond": "C-S", "radicals_formed": "[CH3] (methyl radical) + [S]c1cncnn1", "bond_dissociation_enthalpy_ev": 3.281}

## CSc1cnn(C)n1

{"bond": "C-H", "radicals_formed": "CSc1[c]nn(C)n1 + [H] (hydrogen atom)", "bond_dissociation_enthalpy_ev": 5.219}
{"bond": "C-H", "radicals_formed": "[CH2]Sc1cnn(C)n1 + [H] (hydrogen atom)", "bond_dissociation_enthalpy_ev": 4.115}
{"bond": "C-H", "radicals_formed": "[CH2]n1ncc(SC)n1 + [H] (hydrogen atom)", "bond_dissociation_enthalpy_ev": 4.054}
{"bond": "C-S", "radicals_formed": "C[S] + Cn1n[c]cn1", "bond_dissociation_enthalpy_ev": 4.018}
{"bond": "C-N", "radicals_formed": "CSC1=N[N]N=C1 + [CH3] (methyl radical)", "bond_dissociation_enthalpy_ev": 3.693}
{"bond": "C-S", "radicals_formed": "[CH3] (methyl radical) + Cn1ncc([S])n1", "bond_dissociation_enthalpy_ev": 2.925}

## CSc1cnn[nH]1

{"bond": "C-H", "radicals_formed": "CSc1[c]nn[nH]1 + [H] (hydrogen atom)", "bond_dissociation_enthalpy_ev": 5.183}
{"bond": "C-H", "radicals_formed": "[CH2]Sc1cnn[nH]1 + [H] (hydrogen atom)", "bond_dissociation_enthalpy_ev": 4.135}
{"bond": "C-S", "radicals_formed": "C[S] + [c]1cnn[nH]1", "bond_dissociation_enthalpy_ev": 4.049}
{"bond": "N-H", "radicals_formed": "CSC1=CN=N[N]1 + [H] (hydrogen atom)", "bond_dissociation_enthalpy_ev": 4.044}
{"bond": "C-S", "radicals_formed": "[CH3] (methyl radical) + [S]c1cnn[nH]1", "bond_dissociation_enthalpy_ev": 2.757}

## CSc1cnnc(C(=NO)[N+](=O)[O-])c1Cl

{"bond": "C-C", "radicals_formed": "CSc1cnn[c]c1Cl + O=[N+]([O-])[C]=NO", "bond_dissociation_enthalpy_ev": 4.760}
{"bond": "C-H", "radicals_formed": "CSc1[c]nnc(C(=NO)[N+](=O)[O-])c1Cl + [H] (hydrogen atom)", "bond_dissociation_enthalpy_ev": 4.684}
{"bond": "C-H", "radicals_formed": "[CH2]Sc1cnnc(C(=NO)[N+](=O)[O-])c1Cl + [H] (hydrogen atom)", "bond_dissociation_enthalpy_ev": 4.230}
{"bond": "C-Cl", "radicals_formed": "CSc1[c]c(C(=NO)[N+](=O)[O-])nnc1 + [Cl] (chlorine atom)", "bond_dissociation_enthalpy_ev": 3.996}
{"bond": "C-S", "radicals_formed": "C[S] + O=[N+]([O-])C(=NO)c1nnc[c]c1Cl", "bond_dissociation_enthalpy_ev": 3.855}
{"bond": "O-H", "radicals_formed": "CSc1cnnc(C(=N[O])[N+](=O)[O-])c1Cl + [H] (hydrogen atom)", "bond_dissociation_enthalpy_ev": 3.635}
{"bond": "C-S", "radicals_formed": "[CH3] (methyl radical) + O=[N+]([O-])C(=NO)c1nncc([S])c1Cl", "bond_dissociation_enthalpy_ev": 3.183}
{"bond": "N-O", "radicals_formed": "CSc1cnnc(C(=[N])[N+](=O)[O-])c1Cl + [OH] (hydroxyl radical)", "bond_dissociation_enthalpy_ev": 2.748}